**Computed reaction enthalpies from bond strengths (gas phase, 298.15 K, bond dissociation enthalpies in kcal/mol, ±0.6 kcal/mol)**

O=S1(=O)CCC=C1S + CCl -> CS + O=S1(=O)CCC=C1Cl
Broken: S-C in O=S1(=O)CCC=C1S 93.5, C-Cl in CCl 83.6
Formed: S-C in CS 74.4, C-Cl in O=S1(=O)CCC=C1Cl 97.1
ΔH = 177.1 - 171.5 = 5.6 kcal/mol

O=S1(=O)CCC=C1c1ccc(Cl)cc1 + N -> Nc1ccc(C2=CCCS2(=O)=O)cc1 + Cl
Broken: C-Cl in O=S1(=O)CCC=C1c1ccc(Cl)cc1 97.0, N-H in N 107.2
Formed: C-N in Nc1ccc(C2=CCCS2(=O)=O)cc1 105.2, Cl-H in Cl 103.0
ΔH = 204.2 - 208.2 = -4.0 kcal/mol

O=S1(=O)CCC=C1c1ccc(F)cc1 + S -> Fc1ccc(S)cc1 + O=S1(=O)C=CCC1
Broken: C-C in O=S1(=O)CCC=C1c1ccc(F)cc1 124.0, S-H in S 90.9
Formed: C-S in Fc1ccc(S)cc1 87.6, C-H in O=S1(=O)C=CCC1 117.0
ΔH = 214.9 - 204.6 = 10.3 kcal/mol